**Isomers, computed (isolated molecules, 298.15 K)**

**C13H18O (±0.2 kcal/mol)**

isomer                        enthalpy above the lowest of these (kcal/mol)
CO[C@@H]1CCCC[C@H]1c1ccccc1   0.0
CO[C@@H]1CCCC[C@@H]1c1ccccc1  3.2

**C10H16OS (±0.2 kcal/mol)**

isomer                      enthalpy above the lowest of these (kcal/mol)
O=C[C@@]12CCC[C@@H]1CCCCS2  0.0
O=C[C@@]12CCC[C@H]1CCCCS2   5.0

**C8H10BClO (±0.5 kcal/mol)**

isomer            enthalpy above the lowest of these (kcal/mol)
COBCc1ccc(Cl)cc1  0.0
COc1ccc(BCCl)cc1  34.8

**C11H21O2PS (±0.2 kcal/mol)**

isomer                              enthalpy above the lowest of these (kcal/mol)
COC[P@@](C)[C@@]12CCCO[C@@H]1CCCS2  0.0
COC[P@@](C)[C@]12CCCO[C@@H]1CCCS2   0.6
COC[P@@](C)[C@@]12CCCO[C@H]1CCCS2   0.8
COC[P@@](C)[C@]12CCCO[C@H]1CCCS2    4.8

**C6H10O4S (±0.2 kcal/mol)**

isomer                        enthalpy above the lowest of these (kcal/mol)
C=C[C@@H](O)O/C=C/S(C)(=O)=O  0.0
C=C[C@@H](O)O/C=C\S(C)(=O)=O  0.9

**C13H14N4 (±0.7 kcal/mol)**

isomer                              enthalpy above the lowest of these (kcal/mol)
CCc1c(C#N)cc2ncncc2c1N(C)C          0.0
C(=N\c1ccc2ccnnc2n1)/C1CCCC1        16.8
CCc1ccccc1/C(C)=N\c1cnnnc1          36.1
C#Cc1cnc(/C=N/[C@@]2(C=C)CCCN2)cn1  60.0

**C7H6BrNO2 (±0.5 kcal/mol)**

isomer                          enthalpy above the lowest of these (kcal/mol)
CC#C[C@@H]1C(=O)NC(=O)[C@H]1Br  0.0
C#CC[C@@H]1C(=O)NC(=O)[C@H]1Br  0.5
O=C(CBr)/N=C/c1ccco1            6.0
O=[N+]([O-])c1ccc(CBr)cc1       40.1

**C11H11ClO3S (±0.7 kcal/mol)**

isomer                                      enthalpy above the lowest of these (kcal/mol)
CC(=O)OCSC(=O)Cc1ccc(Cl)cc1                 0.0
CC(=O)OCC(=O)SCc1ccc(Cl)cc1                 0.5
COC(=O)CSC(=O)Cc1ccc(Cl)cc1                 2.9
O=C(O)CCC(=S)OCc1ccc(Cl)cc1                 3.8
COC(=O)CC(=S)OCc1ccc(Cl)cc1                 16.2
C[S@@](=O)[C@H]1COC(=O)[C@@H]1c1ccc(Cl)cc1  20.2
CS(=O)(=O)CC(=O)/C=C/c1ccc(Cl)cc1           26.3
C[S@@](=O)C(=O)CCC(=O)c1ccc(Cl)cc1          27.7
C[S@@](=O)/C(O)=C/C(=O)Cc1ccc(Cl)cc1        31.7
C[S@@](=O)COC(=O)/C=C/c1ccc(Cl)cc1          34.1
CS(=O)(=O)/C=C\[C@@H](C=O)c1ccc(Cl)cc1      38.3
CS(=O)(=O)c1ccc(CCO)cc1C#CCl                66.1